## Proton affinities (calculated, isolated molecules, 298.15 K, ±0.6 kcal/mol)

### C=CCC1NC(=O)C1c1ccco1

{"ion_formed": "C=CCC1NC(=[OH+])C1c1ccco1", "atom": "O", "proton_affinity_kcal_per_mol": 210.5}

### CC(=O)CC(C)Cc1ccccc1

{"ion_formed": "CC(=[OH+])CC(C)Cc1ccccc1", "atom": "O", "proton_affinity_kcal_per_mol": 208.9}